Bond lengths and angles of NC(=O)[C@@H]1CC[C@@H](S)C[C@H]1O (computed, gas phase, atoms numbered as in the SMILES, hydrogens last)

| bond | length (Å) |
| --- | --- |
| N1-C2 | 1.355 |
| C2=O3 | 1.221 |
| C2-C4 | 1.520 |
| C4-C5 | 1.533 |
| C5-C6 | 1.526 |
| C6-C7 | 1.524 |
| C7-S8 | 1.816 |
| C7-C9 | 1.523 |
| C9-C10 | 1.518 |
| C10-O11 | 1.412 |
| C10-C4 | 1.526 |

| angle | value (degrees) |
| --- | --- |
| N1-C2-O3 | 121.5 |
| N1-C2-C4 | 115.7 |
| O3-C2-C4 | 122.8 |
| C2-C4-C5 | 111.9 |
| C2-C4-C10 | 110.2 |
| C5-C4-C10 | 110.2 |
| C4-C5-C6 | 111.0 |
| C5-C6-C7 | 111.2 |
| C6-C7-S8 | 112.2 |
| C6-C7-C9 | 111.0 |
| S8-C7-C9 | 112.2 |
| C7-C9-C10 | 111.4 |
| C9-C10-O11 | 107.5 |
| C9-C10-C4 | 110.7 |